Bond dissociation enthalpy by substituent, computed (isolated molecules, 298.15 K, ±0.5 kcal/mol):

| substituent | molecule | product | bond dissociation enthalpy (kcal/mol) |
| --- | --- | --- | --- |
| tert-butyl | CC(C)c1cscc1C(C)(C)C | CC(C)c1cs[c]c1C(C)(C)C + [H] | 116.3 |
| carbamoyl | CC(C)c1cscc1C(N)=O | CC(C)c1cs[c]c1C(N)=O + [H] | 116.4 |
| acetyl | CC(=O)c1cscc1C(C)C | CC(=O)c1[c]scc1C(C)C + [H] | 116.7 |
| isopropyl | CC(C)c1cscc1C(C)C | CC(C)c1[c]scc1C(C)C + [H] | 116.8 |
| hydroxymethyl | CC(C)c1cscc1CO | CC(C)c1cs[c]c1CO + [H] | 117.4 |
| H | CC(C)c1ccsc1 | CC(C)c1c[c]sc1 + [H] | 117.4 |
| cyclopropyl | CC(C)c1cscc1C1CC1 | CC(C)c1cs[c]c1C1CC1 + [H] | 117.4 |
| vinyl | C=Cc1cscc1C(C)C | C=Cc1[c]scc1C(C)C + [H] | 117.4 |
| aminomethyl | CC(C)c1cscc1CN | CC(C)c1cs[c]c1CN + [H] | 117.5 |
| dimethylamino | CC(C)c1cscc1N(C)C | CC(C)c1cs[c]c1N(C)C + [H] | 117.5 |
| ethyl | CCc1cscc1C(C)C | CCc1[c]scc1C(C)C + [H] | 117.5 |
| benzyl | CC(C)c1cscc1Cc1ccccc1 | CC(C)c1cs[c]c1Cc1ccccc1 + [H] | 117.5 |
| methyl | Cc1cscc1C(C)C | Cc1[c]scc1C(C)C + [H] | 117.5 |
| acetoxy | CC(=O)Oc1cscc1C(C)C | CC(=O)Oc1[c]scc1C(C)C + [H] | 117.7 |
| phenyl | CC(C)c1cscc1-c1ccccc1 | CC(C)c1cs[c]c1-c1ccccc1 + [H] | 117.7 |
| formyl | CC(C)c1cscc1C=O | CC(C)c1cs[c]c1C=O + [H] | 118.0 |
| amino | CC(C)c1cscc1N | CC(C)c1cs[c]c1N + [H] | 118.2 |
| methoxy | COc1cscc1C(C)C | COc1[c]scc1C(C)C + [H] | 118.2 |
| acetamido | CC(=O)Nc1cscc1C(C)C | CC(=O)Nc1[c]scc1C(C)C + [H] | 118.2 |
| methoxycarbonyl | COC(=O)c1cscc1C(C)C | COC(=O)c1[c]scc1C(C)C + [H] | 118.3 |
| methylthio | CSc1cscc1C(C)C | CSc1[c]scc1C(C)C + [H] | 118.3 |
| hydroxy | CC(C)c1cscc1O | CC(C)c1cs[c]c1O + [H] | 118.4 |
| mercapto | CC(C)c1cscc1S | CC(C)c1cs[c]c1S + [H] | 118.4 |
| ethynyl | C#Cc1cscc1C(C)C | C#Cc1[c]scc1C(C)C + [H] | 118.4 |
| carboxy | CC(C)c1cscc1C(=O)O | CC(C)c1cs[c]c1C(=O)O + [H] | 118.5 |
| cyano | CC(C)c1cscc1C#N | CC(C)c1cs[c]c1C#N + [H] | 119.0 |
| trifluoromethyl | CC(C)c1cscc1C(F)(F)F | CC(C)c1cs[c]c1C(F)(F)F + [H] | 119.1 |
| bromo | CC(C)c1cscc1Br | CC(C)c1cs[c]c1Br + [H] | 119.2 |
| chloro | CC(C)c1cscc1Cl | CC(C)c1cs[c]c1Cl + [H] | 119.4 |
| methylsulfonyl | CC(C)c1cscc1S(C)(=O)=O | CC(C)c1cs[c]c1S(C)(=O)=O + [H] | 119.8 |
| fluoro | CC(C)c1cscc1F | CC(C)c1cs[c]c1F + [H] | 119.8 |
| nitro | CC(C)c1cscc1[N+](=O)[O-] | CC(C)c1cs[c]c1[N+](=O)[O-] + [H] | 120.0 |

| substituent | molecule | product | bond dissociation enthalpy (kcal/mol) |
| --- | --- | --- | --- |
| methylthio | CSCCCCC(=O)O | CSC[CH]CCC(=O)O + [H] | 97.1 |
| 2-hydroxyethyl | O=C(O)CCCCCCO | O=C(O)CC[CH]CCCO + [H] | 97.2 |
| chloro | O=C(O)CCCCCl | O=C(O)CC[CH]CCl + [H] | 98.3 |
| isopropyl | CC(C)CCCCC(=O)O | CC(C)C[CH]CCC(=O)O + [H] | 98.5 |
| carbamoyl | NC(=O)CCCCC(=O)O | NC(=O)C[CH]CCC(=O)O + [H] | 98.8 |
| H | CCCCC(=O)O | C[CH]CCC(=O)O + [H] | 98.9 |
| allyl | C=CCCCCCC(=O)O | C=CCC[CH]CCC(=O)O + [H] | 99.0 |
| carboxy | O=C(O)CCCCC(=O)O | O=C(O)C[CH]CCC(=O)O + [H] | 99.3 |
| cyclopropyl | O=C(O)CCCCC1CC1 | O=C(O)CC[CH]CC1CC1 + [H] | 99.4 |
| amino | NCCCCC(=O)O | NC[CH]CCC(=O)O + [H] | 99.5 |
| vinyl | C=CCCCCC(=O)O | C=CC[CH]CCC(=O)O + [H] | 99.7 |
| acetoxy | CC(=O)OCCCCC(=O)O | CC(=O)OC[CH]CCC(=O)O + [H] | 99.7 |
| hydroxy | O=C(O)CCCCO | O=C(O)CC[CH]CO + [H] | 100.2 |

| substituent | molecule | product | bond dissociation enthalpy (kcal/mol) |
| --- | --- | --- | --- |
| 4-cyanophenyl | N#Cc1ccc(COC(=N)CCCO)cc1 | N#Cc1ccc([CH]OC(=N)CCCO)cc1 + [H] | 89.4 |
| cyclobutyl | N=C(CCCO)OCC1CCC1 | N=C(CCCO)O[CH]C1CCC1 + [H] | 97.0 |
| allyl | C=CCCOC(=N)CCCO | C=CC[CH]OC(=N)CCCO + [H] | 98.0 |
| methoxy | COCOC(=N)CCCO | CO[CH]OC(=N)CCCO + [H] | 98.8 |
| H | COC(=N)CCCO | [CH2]OC(=N)CCCO + [H] | 98.9 |
| difluoromethyl | N=C(CCCO)OCC(F)F | N=C(CCCO)O[CH]C(F)F + [H] | 100.0 |